Calculated conformers (gas phase, atoms numbered as in the SMILES, hydrogens last, from a machine-learned potential, ±0.1 kcal/mol)

**NS(=O)(=O)[C@@H]1CC[C@H](OC(F)(F)F)CC1**

conformer	shape	ΔE (kcal/mol)
1	H16-N1-S2-O3 -3°; N1-S2-C5-C6 63°; C7-C8-O9-C10 134°; C8-O9-C10-F11 -62°; S2 on C5 equatorial; O9 on C8 axial	0.00
2	H16-N1-S2-O3 -3°; N1-S2-C5-C6 -62°; C7-C8-O9-C10 133°; C8-O9-C10-F11 -62°; S2 on C5 equatorial; O9 on C8 axial	0.48
3	H16-N1-S2-O3 -2°; N1-S2-C5-C6 63°; C7-C8-O9-C10 172°; C8-O9-C10-F11 -42°; S2 on C5 equatorial; O9 on C8 axial	0.59
4	H16-N1-S2-O3 -2°; N1-S2-C5-C6 -177°; C7-C8-O9-C10 172°; C8-O9-C10-F11 79°; S2 on C5 equatorial; O9 on C8 axial	1.09
5	H16-N1-S2-O3 -131°; N1-S2-C5-C6 60°; C7-C8-O9-C10 140°; C8-O9-C10-F11 57°	5.51

**NS(=O)(=O)[C@@H]1CC[C@@H](OC(F)(F)F)CC1**

conformer	shape	ΔE (kcal/mol)
1	H16-N1-S2-O3 -3°; N1-S2-C5-C6 63°; C7-C8-O9-C10 -133°; C8-O9-C10-F11 -177°; S2 on C5 equatorial; O9 on C8 equatorial	0.00
2	H16-N1-S2-O3 -128°; N1-S2-C5-C6 -62°; C7-C8-O9-C10 -105°; C8-O9-C10-F11 178°; S2 on C5 equatorial; O9 on C8 equatorial	0.03
3	H16-N1-S2-O3 132°; N1-S2-C5-C6 -62°; C7-C8-O9-C10 -104°; C8-O9-C10-F11 -62°; S2 on C5 axial; O9 on C8 axial	0.57
4	H16-N1-S2-O3 -3°; N1-S2-C5-C6 -176°; C7-C8-O9-C10 -172°; C8-O9-C10-F11 -79°; S2 on C5 equatorial; O9 on C8 equatorial	0.81
5	H16-N1-S2-O3 126°; N1-S2-C5-C6 -172°; C7-C8-O9-C10 -173°; C8-O9-C10-F11 -80°; S2 on C5 axial; O9 on C8 axial	1.13

**NS(=O)(=O)[C@H]1CC[C@H]([N+](=O)[O-])[C@H](OC(F)(F)F)S1**

conformer	shape	ΔE (kcal/mol)
1	H19-N1-S2-O3 -4°; N1-S2-C5-C6 172°; C7-C8-N9-O10 180°; C8-C12-O13-C14 144°; C12-O13-C14-F15 177°; S2 on C5 equatorial; N9 on C8 equatorial; O13 on C12 axial	0.00
2	H19-N1-S2-O3 -139°; N1-S2-C5-C6 176°; C7-C8-N9-O10 -172°; C8-C12-O13-C14 145°; C12-O13-C14-F15 -65°	0.15
3	H19-N1-S2-O3 44°; N1-S2-C5-C6 174°; C7-C8-N9-O10 -1°; C8-C12-O13-C14 143°; C12-O13-C14-F15 -63°; S2 on C5 equatorial; N9 on C8 equatorial; O13 on C12 axial	0.32
4	H19-N1-S2-O3 -135°; N1-S2-C5-C6 67°; C7-C8-N9-O10 177°; C8-C12-O13-C14 142°; C12-O13-C14-F15 56°; S2 on C5 equatorial; N9 on C8 equatorial; O13 on C12 axial	1.01

**NS(=O)(=O)[C@H]1CC[C@@H]([N+](=O)[O-])[C@H](OC(F)(F)F)S1**

conformer	shape	ΔE (kcal/mol)
1	H19-N1-S2-O3 -145°; N1-S2-C5-C6 170°; C7-C8-N9-O10 77°; C8-C12-O13-C14 145°; C12-O13-C14-F15 58°; S2 on C5 axial; N9 on C8 equatorial; O13 on C12 equatorial	0.00
2	H19-N1-S2-O3 129°; N1-S2-C5-C6 53°; C7-C8-N9-O10 -103°; C8-C12-O13-C14 145°; C12-O13-C14-F15 -63°; S2 on C5 axial; N9 on C8 equatorial; O13 on C12 equatorial	2.22
3	H19-N1-S2-O3 6°; N1-S2-C5-C6 -83°; C7-C8-N9-O10 -108°; C8-C12-O13-C14 142°; C12-O13-C14-F15 176°; S2 on C5 axial; N9 on C8 equatorial; O13 on C12 equatorial	2.27
4	H19-N1-S2-O3 -119°; N1-S2-C5-C6 -70°; C7-C8-N9-O10 -107°; C8-C12-O13-C14 140°; C12-O13-C14-F15 176°	3.45
5	H19-N1-S2-O3 -15°; N1-S2-C5-C6 178°; C7-C8-N9-O10 76°; C8-C12-O13-C14 144°; C12-O13-C14-F15 -62°	3.58

**NS(=O)(=O)[C@H]1CC[C@@H]([N+](=O)[O-])[C@@H](OC(F)(F)F)S1**

conformer	shape	ΔE (kcal/mol)
1	H19-N1-S2-O3 179°; N1-S2-C5-C6 -174°; C7-C8-N9-O10 174°; C8-C12-O13-C14 -165°; C12-O13-C14-F15 164°; S2 on C5 axial; N9 on C8 equatorial; O13 on C12 axial	0.00
2	H19-N1-S2-O3 -112°; N1-S2-C5-C6 -62°; C7-C8-N9-O10 -178°; C8-C12-O13-C14 -142°; C12-O13-C14-F15 67°; S2 on C5 axial; N9 on C8 equatorial; O13 on C12 axial	1.21
3	H19-N1-S2-O3 -7°; N1-S2-C5-C6 64°; C7-C8-N9-O10 -2°; C8-C12-O13-C14 -148°; C12-O13-C14-F15 -59°; S2 on C5 axial; N9 on C8 equatorial; O13 on C12 axial	1.67
4	H19-N1-S2-O3 -135°; N1-S2-C5-C6 -171°; C7-C8-N9-O10 174°; C8-C12-O13-C14 -146°; C12-O13-C14-F15 -177°	3.39

**NS(=O)(=O)[C@H]1CC[C@H]1COC1CCCCC1**

conformer	shape	ΔE (kcal/mol)
1	H17-N1-S2-O3 -47°; N1-S2-C5-C6 179°; C7-C8-C9-O10 170°; C8-C9-O10-C11 168°; C9-O10-C11-C12 -169°; O10 on C11 equatorial; hydrogen bond N1-H···O10 2.03 Å	0.00
2	H17-N1-S2-O3 -166°; N1-S2-C5-C6 -34°; C7-C8-C9-O10 47°; C8-C9-O10-C11 -177°; C9-O10-C11-C12 -172°; O10 on C11 axial; hydrogen bond N1-H···O10 1.98 Å	0.41
3	H17-N1-S2-O3 -28°; N1-S2-C5-C6 -159°; C7-C8-C9-O10 51°; C8-C9-O10-C11 -95°; C9-O10-C11-C12 154°; O10 on C11 equatorial; hydrogen bond N1-H···O10 2.03 Å	1.11
4	H17-N1-S2-O3 -131°; N1-S2-C5-C6 73°; C7-C8-C9-O10 -72°; C8-C9-O10-C11 164°; C9-O10-C11-C12 -173°; O10 on C11 equatorial	1.14
5	H17-N1-S2-O3 -178°; N1-S2-C5-C6 72°; C7-C8-C9-O10 -69°; C8-C9-O10-C11 166°; C9-O10-C11-C12 69°; O10 on C11 equatorial	2.22